# Calculated electron affinities of radicals (isolated molecules, 298.15 K, from a machine-learned potential, ±1.8 kJ/mol)

| radical | anion | electron affinity (kJ/mol) |
| --- | --- | --- |
| [C]#CCC1C=C1[SiH3] | [C-]#CCC1C=C1[SiH3] | 296 |
| [C]#CCNCC#C | [C-]#CCNCC#C | 307 |
| C#CC[N]CC#C | C#CC[N-]CC#C | 131 |